Distorted molecules: calculated positions (Å) and forces (eV/Å, ±0.009); atoms in the order of the SMILES, hydrogens last

CC[C@H]1CC[C@@H](OC(C)=O)C1

Energy above the relaxed shape: 1.432 eV

C1: at (1.546, -1.733, -2.549); force (-0.866, 1.446, 1.028)
C2: at (1.240, -0.235, -2.199); force (-1.015, 0.884, -2.863)
C3: at (1.331, 0.150, -0.771); force (0.684, -4.476, 1.341)
C4: at (0.979, 1.477, -0.382); force (5.505, 4.002, -1.376)
C5: at (0.946, 1.522, 1.056); force (-4.335, -0.001, 2.392)
C6: at (0.105, 0.286, 1.399); force (1.083, -2.240, -1.562)
O7: at (-1.245, 0.607, 1.369); force (-2.649, 1.196, 0.763)
C8: at (-2.131, -0.330, 1.799); force (1.054, -1.553, 0.444)
C9: at (-3.567, 0.155, 1.894); force (0.869, -1.356, 0.401)
O10: at (-1.745, -1.453, 2.092); force (-0.722, 1.140, -0.195)
C11: at (0.347, -0.660, 0.161); force (-0.103, -0.286, -0.360)
H12: at (2.563, -1.899, -2.226); force (0.217, -0.635, -0.016)
H13: at (1.428, -1.884, -3.616); force (0.133, -0.124, -0.042)
H14: at (0.806, -2.364, -1.999); force (0.835, 0.290, -0.428)
H15: at (1.905, 0.507, -2.803); force (-0.931, -1.409, 0.750)
H16: at (0.167, -0.039, -2.585); force (1.441, -0.056, 0.617)
H17: at (2.369, -0.152, -0.419); force (-0.874, 0.689, -0.241)
H18: at (1.820, 2.205, -0.749); force (-1.301, -0.920, 0.398)
H19: at (0.157, 1.841, -0.842); force (-3.047, 0.846, -1.256)
H20: at (1.809, 1.448, 1.590); force (2.885, -0.256, 0.834)
H21: at (0.397, 2.347, 1.529); force (0.239, 0.242, -0.491)
H22: at (0.337, -0.274, 2.299); force (0.082, 0.368, 0.313)
H23: at (-3.561, 1.022, 2.487); force (-0.147, 1.269, 0.616)
H24: at (-4.242, -0.581, 2.349); force (0.617, 0.034, -0.193)
H25: at (-3.906, 0.376, 0.924); force (-0.484, 0.465, -1.185)
H26: at (-0.635, -0.790, -0.384); force (1.003, 0.032, 0.594)
H27: at (0.712, -1.652, 0.474); force (-0.172, 0.408, -0.281)

C=C(C)/C=C/OCCC(C)=O

Energy above the relaxed shape: 0.242 eV

C1: at (-3.152, -2.541, 0.617); force (-0.094, 0.191, -0.004)
C2: at (-1.823, -2.637, 0.468); force (-0.304, -0.916, 0.123)
C3: at (-1.193, -4.034, 0.518); force (4.147, 4.165, -0.864)
C4: at (-1.020, -1.434, 0.266); force (0.163, -0.256, 0.001)
C5: at (0.312, -1.464, 0.109); force (-0.017, -0.012, 0.001)
O6: at (1.139, -0.410, -0.085); force (-0.001, 0.002, -0.004)
C7: at (0.521, 0.867, -0.137); force (-0.004, -0.010, 0.025)
C8: at (1.618, 1.878, -0.364); force (0.011, -0.010, -0.026)
C9: at (1.089, 3.291, -0.437); force (0.036, -0.008, 0.013)
C10: at (2.106, 4.376, -0.680); force (0.021, -0.016, 0.003)
O11: at (-0.091, 3.533, -0.308); force (-0.036, 0.011, 0.002)
H12: at (-3.650, -1.581, 0.591); force (-0.025, -0.008, 0.003)
H13: at (-3.764, -3.419, 0.767); force (-0.007, 0.011, 0.000)
H14: at (-1.857, -4.767, 0.669); force (-2.413, -2.589, 0.536)
H15: at (-0.395, -4.009, 1.307); force (-0.781, -0.326, -0.447)
H16: at (-0.611, -4.169, -0.431); force (-0.623, -0.228, 0.642)
H17: at (-1.555, -0.495, 0.247); force (-0.041, -0.014, 0.003)
H18: at (0.876, -2.386, 0.124); force (-0.003, -0.010, 0.003)
H19: at (-0.006, 1.068, 0.799); force (0.008, 0.002, -0.007)
H20: at (-0.211, 0.897, -0.946); force (-0.010, 0.003, -0.011)
H21: at (2.153, 1.655, -1.291); force (-0.002, 0.001, 0.014)
H22: at (2.360, 1.819, 0.435); force (-0.002, 0.004, 0.001)
H23: at (2.589, 4.217, -1.644); force (0.001, 0.001, 0.004)
H24: at (1.621, 5.346, -0.667); force (-0.010, 0.016, -0.002)
H25: at (2.886, 4.336, 0.081); force (-0.013, -0.001, -0.011)